One bond to hydrogen stretched or pressed, calculated positions (Å) and forces (eV/Å, ±0.009). Atoms in the order of the SMILES, hydrogens last

| molecule | bond | relaxed length (Å) | length (Å) | force on H, away from its neighbour (eV/Å) | energy above the relaxed shape (eV) |
| --- | --- | --- | --- | --- | --- |
| CC(=O)N/C=C\C=C/F | N4–H13 | 1.003 | 1.304 | -5.767 | 1.180 |
| CCCC(=O)C(=O)CC=O | C1–H12 | 1.088 | 1.415 | -4.495 | 0.994 |
| N#Cc1ccc([C@H]2C(=O)OC[C@@H]2O)cc1 | C11–H19 | 1.085 | 0.955 | 6.490 | 0.370 |
| C=C(C)[C@H](O)/C=C\CN | C8–H20 | 1.093 | 1.006 | 3.598 | 0.143 |
| CC#CCC(=O)O/N=C/O | C1–H13 | 1.088 | 1.414 | -4.474 | 0.992 |
| CC#CCN(C)/C=C/OC(F)(F)F | C1–H16 | 1.088 | 1.197 | -2.661 | 0.162 |

CC(=O)N/C=C\C=C/F

atom x y z Fx Fy Fz
C1 -0.722 0.240 3.060 -0.053 0.029 0.016
C2 -1.036 0.859 1.722 0.211 -0.326 0.288
O3 -1.798 1.794 1.596 -0.007 0.034 -0.108
N4 -0.376 0.299 0.653 3.099 -3.951 0.768
C5 -0.539 0.771 -0.645 0.241 -0.292 0.092
C6 0.070 0.272 -1.732 -0.001 0.012 -0.053
C7 1.001 -0.836 -1.739 0.001 -0.001 -0.007
C8 1.589 -1.317 -2.835 -0.001 0.005 0.001
F9 1.351 -0.789 -4.044 0.001 -0.004 -0.005
H10 -0.288 -0.754 2.979 -0.014 0.013 0.002
H11 -0.023 0.887 3.586 0.014 0.012 0.007
H12 -1.638 0.194 3.642 0.004 -0.002 0.009
H13 0.416 -0.712 0.879 -3.502 4.472 -1.000
H14 -1.223 1.602 -0.704 -0.020 0.010 0.046
H15 -0.154 0.739 -2.680 0.010 -0.010 0.002
H16 1.271 -1.341 -0.821 0.004 0.004 -0.057
H17 2.284 -2.140 -2.867 0.009 -0.009 -0.001

CCCC(=O)C(=O)CC=O

atom x y z Fx Fy Fz
C1 3.078 1.404 0.009 2.651 0.304 -2.385
C2 2.016 0.463 -0.541 0.251 -0.003 -0.259
C3 0.868 0.282 0.435 0.034 0.095 0.107
C4 -0.205 -0.631 -0.072 0.003 -0.033 -0.087
O5 -0.190 -1.188 -1.148 -0.004 0.026 0.048
C6 -1.390 -0.893 0.865 0.006 -0.006 -0.005
O7 -1.277 -0.749 2.058 0.002 0.003 0.010
C8 -2.660 -1.354 0.196 0.014 0.003 0.005
C9 -3.233 -0.245 -0.648 -0.011 -0.015 -0.010
O10 -2.735 0.852 -0.720 0.014 0.021 0.007
H11 3.490 1.025 0.945 0.243 0.010 -0.180
H12 4.147 1.556 -0.906 -3.378 -0.452 2.931
H13 2.662 2.392 0.205 0.214 0.061 -0.206
H14 2.453 -0.510 -0.764 -0.013 0.016 0.005
H15 1.626 0.845 -1.485 0.001 -0.012 0.015
H16 1.207 -0.108 1.398 -0.008 -0.005 0.000
H17 0.388 1.237 0.670 -0.008 -0.008 0.001
H18 -2.459 -2.206 -0.457 -0.004 0.002 0.005
H19 -3.387 -1.652 0.951 -0.004 -0.002 -0.001
H20 -4.153 -0.486 -1.202 -0.002 -0.006 -0.001

N#Cc1ccc([C@H]2C(=O)OC[C@@H]2O)cc1

atom x y z Fx Fy Fz
N1 -2.502 -4.357 2.559 -0.012 -0.034 0.023
C2 -2.072 -3.435 2.008 0.018 0.058 -0.044
C3 -1.536 -2.294 1.321 -0.010 -0.041 0.030
C4 -0.984 -1.239 2.049 0.015 0.037 -0.012
C5 -0.465 -0.140 1.383 -0.005 -0.016 0.000
C6 -0.486 -0.079 -0.012 -0.017 -0.009 -0.010
C7 0.142 1.062 -0.747 0.010 -0.026 0.025
C8 -0.046 2.437 -0.119 0.023 0.025 -0.017
O9 -0.970 2.842 0.517 -0.021 0.005 0.019
O10 1.043 3.199 -0.392 -0.087 -0.013 0.023
C11 2.001 2.450 -1.155 -5.688 -1.668 -1.972
C12 1.664 0.994 -0.887 -0.086 -0.021 -0.010
O13 2.129 0.203 -1.950 0.023 -0.003 -0.021
C14 -1.046 -1.137 -0.728 0.017 0.006 0.026
C15 -1.568 -2.243 -0.072 -0.005 -0.014 -0.015
H16 -0.972 -1.282 3.128 -0.004 -0.004 0.009
H17 -0.058 0.684 1.954 -0.005 0.005 -0.001
H18 -0.267 1.125 -1.760 0.005 0.005 -0.004
H19 2.874 2.708 -0.865 5.925 1.737 2.001
H20 1.881 2.668 -2.216 -0.091 -0.039 -0.035
H21 2.101 0.676 0.065 0.004 0.008 -0.007
H22 2.097 -0.719 -1.687 -0.008 -0.007 0.003
H23 -1.077 -1.093 -1.808 -0.001 0.002 -0.014
H24 -2.001 -3.061 -0.629 0.001 0.011 0.004

C=C(C)[C@H](O)/C=C\CN

atom x y z Fx Fy Fz
C1 -0.650 -2.726 1.386 0.020 0.019 0.013
C2 -0.780 -1.604 0.677 -0.010 -0.022 -0.012
C3 -1.780 -1.440 -0.426 -0.004 -0.021 0.015
C4 0.117 -0.415 0.939 0.009 0.020 0.036
O5 -0.699 0.722 1.088 0.010 0.009 -0.001
C6 1.142 -0.325 -0.165 0.011 -0.049 0.008
C7 1.347 0.635 -1.072 -0.031 -0.007 0.035
C8 0.615 1.945 -1.201 -1.082 -1.617 2.767
N9 0.814 2.768 0.007 -0.003 0.010 0.077
H10 0.067 -2.799 2.193 -0.007 0.002 -0.018
H11 -1.261 -3.594 1.180 -0.012 -0.008 -0.002
H12 -2.323 -2.367 -0.600 0.007 0.014 0.005
H13 -1.286 -1.143 -1.352 0.005 0.001 -0.014
H14 -2.487 -0.652 -0.171 -0.004 0.001 -0.002
H15 0.668 -0.617 1.868 -0.008 0.002 -0.021
H16 -0.143 1.518 1.000 -0.005 -0.011 0.005
H17 1.787 -1.197 -0.209 -0.001 0.003 0.005
H18 2.148 0.470 -1.784 -0.005 0.005 0.005
H19 -0.456 1.777 -1.303 -0.047 -0.048 0.062
H20 0.932 2.409 -2.035 1.162 1.684 -2.960
H21 1.804 2.910 0.165 0.002 0.001 0.000
H22 0.397 3.682 -0.117 -0.005 0.011 -0.002

CC#CCC(=O)O/N=C/O

atom x y z Fx Fy Fz
C1 -1.497 -3.130 0.307 -3.528 -0.386 -0.135
C2 -1.168 -1.929 -0.455 -0.304 -0.261 0.151
C3 -0.896 -0.935 -1.079 0.016 0.052 -0.038
C4 -0.589 0.263 -1.854 0.028 -0.022 0.019
C5 -0.152 1.462 -1.033 -0.010 0.077 -0.011
O6 -0.487 2.588 -1.240 0.009 -0.069 0.014
O7 0.714 1.059 -0.068 0.006 -0.007 -0.001
N8 1.205 2.147 0.698 -0.017 0.006 -0.012
C9 1.930 1.671 1.627 0.023 -0.031 0.042
O10 2.525 2.488 2.502 -0.018 0.021 -0.022
H11 -1.009 -4.003 -0.122 -0.307 -0.057 -0.025
H12 -1.171 -3.031 1.340 -0.307 -0.024 0.015
H13 -2.893 -3.357 0.305 4.420 0.692 0.022
H14 0.216 0.052 -2.561 -0.002 0.004 -0.003
H15 -1.453 0.587 -2.429 -0.015 0.001 -0.013
H16 2.123 0.619 1.792 -0.005 0.020 -0.010
H17 2.279 3.393 2.271 0.014 -0.018 0.006

CC#CCN(C)/C=C/OC(F)(F)F

atom x y z Fx Fy Fz
C1 -2.210 -2.565 1.488 0.947 1.039 1.899
C2 -1.577 -2.051 0.277 -0.013 -0.008 0.173
C3 -1.047 -1.636 -0.723 0.029 0.033 -0.061
C4 -0.390 -1.051 -1.901 -0.006 -0.001 -0.004
N5 0.032 0.331 -1.709 0.000 0.007 0.005
C6 -1.057 1.262 -1.499 0.016 -0.014 0.002
C7 1.128 0.482 -0.877 -0.008 -0.051 -0.029
C8 1.345 1.498 -0.040 0.007 0.031 0.022
O9 2.604 1.581 0.572 0.019 0.000 0.009
C10 2.578 1.595 1.914 -0.030 -0.017 0.027
F11 3.817 1.742 2.347 -0.012 -0.002 -0.011
F12 1.840 2.601 2.399 0.013 -0.015 -0.007
F13 2.081 0.470 2.432 0.016 0.031 -0.017
H14 -2.065 -3.640 1.571 0.050 0.056 0.072
H15 -3.280 -2.365 1.480 0.042 0.048 0.077
H16 -1.739 -2.047 2.459 -1.045 -1.155 -2.158
H17 0.489 -1.639 -2.165 0.002 -0.004 0.002
H18 -1.067 -1.080 -2.755 0.003 0.002 0.003
H19 -0.694 2.278 -1.648 -0.007 0.001 0.001
H20 -1.837 1.062 -2.230 -0.004 0.002 -0.001
H21 -1.484 1.179 -0.494 -0.003 0.008 -0.004
H22 1.886 -0.287 -0.964 -0.006 0.006 -0.001
H23 0.684 2.326 0.154 -0.009 0.003 0.002